**Geometry, calculated (gas phase, Å, at the energy minimum)**

23
C11H10S2
H 2.940 -0.502 -1.561
C 0.011 0.054 0.063
C 0.031 -2.118 -1.004
S -0.332 2.739 0.718
H -1.991 -0.128 2.114
H -2.490 5.227 1.433
C 1.941 -0.693 -1.193
H -2.853 2.110 3.204
S -1.701 4.828 2.440
C -1.644 0.854 1.834
C 1.301 0.272 -0.425
H 1.813 1.196 -0.192
H 2.821 -2.532 -2.896
C -2.105 2.055 2.428
C -1.489 3.167 1.919
H -1.630 -1.332 0.094
C -0.677 1.058 0.879
C 2.025 -2.962 -2.292
C -0.619 -1.156 -0.245
H 1.332 -3.477 -2.956
C 1.321 -1.905 -1.490
H 2.472 -3.712 -1.637
H -0.479 -3.045 -1.235

Structure: Cc1ccc(-c2ccc(S)s2)cc1

28
C9H18O
H 0.541 0.956 -1.644
C 0.240 -2.640 0.539
C -0.587 1.627 0.032
H 0.420 -2.486 1.607
C -0.084 -1.294 -0.102
H -0.235 4.089 0.873
C 0.697 1.068 -0.568
H -1.234 -0.595 1.566
H -2.625 1.049 0.319
C 1.429 -3.360 -0.083
H 1.259 -0.154 1.118
H 0.822 3.857 -0.536
H 2.358 -2.813 0.071
H -0.644 -3.279 0.466
C -1.722 0.636 -0.132
C -1.368 -0.712 0.484
H 1.523 1.766 -0.430
H -0.427 1.815 1.105
O -0.993 2.835 -0.589
H -0.656 4.819 -0.691
H 1.289 -3.483 -1.158
H -0.247 -1.458 -1.176
H 1.556 -4.351 0.351
C 1.050 -0.283 0.050
H 1.966 -0.662 -0.405
H -1.918 0.520 -1.201
C -0.217 3.948 -0.212
H -2.192 -1.415 0.346

Structure: CC[C@@H]1CC[C@@H](OC)CC1

22
C7H11ClFNS
S -0.632 1.043 -1.705
H 1.455 2.148 1.905
C -1.252 -0.498 -2.407
H 1.646 2.317 0.158
H 1.836 -0.198 1.662
H 0.597 -3.604 0.423
C -0.853 0.711 0.086
H -1.896 0.484 0.286
H -0.665 2.880 0.304
H -2.275 -0.681 -2.090
Cl -1.800 -2.177 0.592
H -0.620 -1.339 -2.136
C -0.378 1.962 0.810
C -0.145 -1.644 0.504
H 1.861 -2.244 0.324
C 0.831 -2.553 0.402
C 1.360 0.254 0.793
N 0.016 -0.289 0.653
H -1.229 -0.365 -3.486
C 1.129 1.767 0.941
F -0.956 1.987 2.071
H 1.971 0.038 -0.089

Structure: C=C(Cl)N1CC[C@H](F)[C@H]1SC

22
C7H11ClFNS
H 0.096 -0.445 3.118
C -0.112 -0.079 -1.597
C 1.783 1.049 -0.598
H 1.666 2.122 -0.741
C 1.368 0.255 -1.834
H 0.699 1.297 1.302
S 1.373 -1.014 1.152
C 0.804 0.590 0.483
H 1.526 0.819 -2.749
H -2.508 -0.929 -1.161
C 0.114 -1.276 2.417
H 0.406 -2.180 2.946
H -0.777 0.338 -2.352
H -0.871 -1.419 1.982
H -0.268 -1.161 -1.554
H -3.662 -0.223 0.114
F 3.100 0.818 -0.267
Cl -1.961 1.408 1.618
C -1.670 0.420 0.214
H 1.972 -0.649 -1.875
C -2.674 -0.293 -0.306
N -0.405 0.551 -0.312

Structure: C=C(Cl)N1CC[C@H](F)[C@@H]1SC

37
C10H21N3O3
O -2.519 -1.204 -0.778
H 0.547 -2.850 2.760
H 0.808 -0.653 2.576
H 0.605 2.700 0.169
H 0.776 1.804 1.676
O 3.001 -1.628 -0.625
H -2.105 1.477 -0.580
O -0.156 -3.317 1.015
H 3.805 -2.134 -0.490
C 0.118 1.978 0.823
C 0.428 -1.162 1.676
H -0.997 -0.895 -2.146
H 1.141 0.579 -2.943
C 2.384 0.458 -0.174
H -0.990 1.619 -3.042
H 2.643 1.436 0.216
C -1.814 -0.353 -1.654
C -0.519 1.723 -2.065
C -1.618 0.036 1.967
N -0.132 -2.425 2.139
C -0.180 0.666 0.081
H -1.205 0.712 2.724
H -1.898 -1.325 -0.041
N -0.611 -0.407 1.004
H -2.017 -0.838 2.473
H -0.521 2.785 -1.823
H -0.800 2.433 1.192
H 1.651 1.970 -2.018
H -2.433 0.535 1.448
C 1.036 0.263 -0.795
N 3.351 -0.372 -0.100
H 0.924 -0.781 -1.076
C -1.267 0.918 -1.000
C 0.918 1.164 -2.053
H 1.251 -1.351 0.993
H -2.513 -0.054 -2.437
H -1.090 -3.511 0.908

Structure: CN(CNO)[C@]1(C)[C@H](CO)CC[C@H]1/C=N\O

37
C10H21N3O3
C 1.414 0.494 -0.634
O 0.853 -0.376 -2.842
H -1.729 -1.502 3.657
H -1.020 1.604 -1.636
C -0.889 1.015 2.320
H -0.943 -4.145 -1.928
H 1.870 -0.468 -0.388
H 2.552 0.651 -2.447
H -2.641 0.059 -0.920
H -2.562 -1.679 -0.718
C 0.269 0.637 1.459
H 0.657 -0.315 1.816
C 2.137 1.585 0.160
C -2.190 -0.735 -0.332
H 2.045 1.520 2.361
H -1.201 2.053 2.359
H 0.820 -2.401 -1.744
H -0.860 -2.522 0.613
H -1.728 1.846 -0.041
C 1.389 1.691 1.509
N -0.735 -0.737 -0.496
C 1.506 0.666 -2.140
C -0.792 1.707 -0.576
C -0.157 -2.003 -0.037
N -1.581 0.261 3.085
H 0.031 -0.555 -2.357
H 0.962 2.687 1.635
H 1.100 1.643 -2.427
H 2.099 2.534 -0.377
H 0.751 -1.835 0.539
C -0.027 0.485 -0.068
H -0.198 2.611 -0.445
O -0.950 -3.187 -1.877
N 0.231 -2.916 -1.094
O -1.164 -1.081 3.006
H 3.189 1.342 0.295
H -2.504 -0.631 0.711

Structure: CN(CNO)[C@]1(C)[C@@H](CO)CC[C@H]1/C=N\O